Enthalpies of isomers of C10H16O2, computed (gas phase, 298.15 K, from a machine-learned potential, ±0.01 eV)

{"isomer": "CC(=O)O/C=C\\C=C\\C(C)(C)C", "delta_h_relative_to_the_lowest_isomer_listed_ev": 0.000}
{"isomer": "CC(=O)O/C=C/C=C/C(C)(C)C", "delta_h_relative_to_the_lowest_isomer_listed_ev": 0.011}
{"isomer": "CC(=O)O/C=C\\C=C/C(C)(C)C", "delta_h_relative_to_the_lowest_isomer_listed_ev": 0.180}
{"isomer": "CC(=O)O/C=C/C=C\\C(C)(C)C", "delta_h_relative_to_the_lowest_isomer_listed_ev": 0.180}